# Vibrations, computed (isolated molecules, harmonic)

## COC(=O)NC[C@H](NCO)c1nnon1, C6H11N5O4

Harmonic vibrations (cm^-1): 28, 40, 46, 59, 86, 116, 131, 149, 173, 178, 215, 250, 303, 330, 359, 428, 455, 476, 494, 560, 583, 649, 668, 702, 724, 742, 796, 798, 917, 945, 973, 1014, 1039, 1045, 1052, 1096, 1101, 1146, 1179, 1189, 1190, 1228, 1237, 1258, 1284, 1318, 1352, 1382, 1400, 1411, 1438, 1458, 1475, 1482, 1497, 1507, 1512, 1522, 1560, 1582, 1784, 3047, 3067, 3071, 3084, 3131, 3143, 3150, 3180, 3540, 3662, 3798
Zero-point energy: 127.2 kcal/mol
Entropy at 298.15 K (vibrations below 60 cm^-1 counted as 60): 520.9 J/(mol K)
Rotational constants (GHz): 0.848, 0.381, 0.310

## COC(=O)NC[C@]1(CCO)[C@H](/C(F)=C\c2ccns2)CCN1C=O, C15H20FN3O4S

Harmonic vibrations (cm^-1): 19, 24, 35, 46, 51, 61, 85, 95, 106, 123, 129, 137, 140, 151, 164, 192, 200, 213, 239, 249, 288, 292, 312, 327, 343, 363, 371, 386, 396, 488, 494, 509, 536, 540, 544, 579, 612, 666, 677, 690, 701, 719, 745, 775, 795, 801, 819, 822, 842, 863, 875, 881, 908, 927, 939, 969, 985, 1019, 1038, 1051, 1055, 1067, 1067, 1083, 1096, 1142, 1162, 1178, 1189, 1195, 1204, 1221, 1228, 1229, 1240, 1256, 1268, 1275, 1283, 1310, 1316, 1321, 1338, 1341, 1359, 1375, 1398, 1402, 1410, 1422, 1439, 1457, 1457, 1476, 1486, 1491, 1498, 1505, 1511, 1520, 1532, 1540, 1568, 1716, 1732, 1768, 3017, 3039, 3053, 3067, 3068, 3074, 3081, 3092, 3108, 3111, 3120, 3134, 3137, 3151, 3175, 3182, 3207, 3228, 3642, 3780
Zero-point energy: 221.5 kcal/mol
Entropy at 298.15 K (vibrations below 60 cm^-1 counted as 60): 685.3 J/(mol K)
Rotational constants (GHz): 0.300, 0.191, 0.139

## COC(=O)NC[C@]1(CCO)[C@@H](/C(F)=C\c2ccns2)CCN1C=O, C15H20FN3O4S

Harmonic vibrations (cm^-1): 22, 28, 36, 41, 48, 56, 85, 98, 112, 122, 136, 150, 152, 164, 172, 174, 212, 238, 240, 265, 280, 296, 307, 341, 347, 364, 367, 395, 455, 467, 494, 526, 540, 547, 565, 607, 611, 638, 650, 678, 688, 709, 730, 775, 776, 794, 817, 824, 849, 865, 869, 880, 925, 929, 954, 979, 992, 1019, 1032, 1049, 1058, 1068, 1082, 1094, 1109, 1137, 1149, 1178, 1190, 1192, 1212, 1227, 1234, 1241, 1250, 1259, 1271, 1279, 1283, 1296, 1316, 1328, 1341, 1358, 1363, 1365, 1394, 1405, 1411, 1421, 1447, 1459, 1463, 1475, 1478, 1484, 1497, 1499, 1512, 1522, 1525, 1544, 1560, 1715, 1721, 1791, 3016, 3028, 3047, 3055, 3066, 3068, 3087, 3090, 3093, 3099, 3110, 3127, 3145, 3148, 3178, 3180, 3206, 3229, 3652, 3729
Zero-point energy: 221.6 kcal/mol
Entropy at 298.15 K (vibrations below 60 cm^-1 counted as 60): 680.7 J/(mol K)
Rotational constants (GHz): 0.289, 0.174, 0.135

## COC(=O)NC[C@]1(O)C[C@@H]2CCC[C@H](C)CC[C@@H]2C1, C15H27NO3

Harmonic vibrations (cm^-1): 28, 32, 42, 58, 72, 117, 124, 136, 157, 164, 207, 222, 236, 251, 268, 269, 288, 296, 304, 340, 365, 372, 388, 406, 416, 472, 487, 495, 500, 525, 578, 626, 688, 697, 728, 781, 792, 820, 834, 853, 871, 882, 894, 914, 938, 957, 980, 1001, 1006, 1029, 1034, 1036, 1052, 1074, 1089, 1104, 1110, 1130, 1134, 1147, 1160, 1167, 1185, 1190, 1202, 1210, 1226, 1249, 1256, 1268, 1271, 1280, 1286, 1298, 1315, 1338, 1338, 1350, 1353, 1356, 1368, 1372, 1383, 1393, 1395, 1402, 1406, 1409, 1416, 1423, 1470, 1473, 1474, 1480, 1488, 1489, 1493, 1495, 1496, 1505, 1506, 1513, 1513, 1558, 1792, 3004, 3006, 3012, 3014, 3020, 3021, 3024, 3029, 3034, 3040, 3046, 3048, 3053, 3055, 3059, 3060, 3065, 3076, 3087, 3095, 3097, 3106, 3120, 3147, 3176, 3665, 3818
Zero-point energy: 259.9 kcal/mol
Entropy at 298.15 K (vibrations below 60 cm^-1 counted as 60): 598.8 J/(mol K)
Rotational constants (GHz): 0.882, 0.157, 0.144